## Electron affinities of radicals, calculated (isolated molecules, 298.15 K, from a machine-learned potential, ±0.018 eV)

radical: anion | electron affinity (eV)
CSCB([O])O: CSCB([O-])O | 3.123